# Deprotonation enthalpies of CC(=O)NC1C2C(C)C12 (computed, gas phase, 298.15 K, ±0.5 kcal/mol)

ion formed: atom; deprotonation enthalpy (kcal/mol)
- CC(=O)[N-]C1C2C(C)C12: N; 354.8
- [CH2-]C(=O)NC1C2C(C)C12: C; 374.0